## Computed bond dissociation enthalpy by substituent (gas phase, 298.15 K, machine-learned potential, ±0.02 eV)

| substituent | molecule | product | bond dissociation enthalpy (eV) |
| --- | --- | --- | --- |
| bromo | OC(S)Br | [O]C(S)Br + [H] | 4.487 |
| methylsulfonyl | CS(=O)(=O)C(O)S | CS(=O)(=O)C([O])S + [H] | 4.546 |
| 4-pyridyl | OC(S)c1ccncc1 | [O]C(S)c1ccncc1 + [H] | 4.503 |
| ethyl | CCC(O)S | CCC([O])S + [H] | 4.523 |
| trifluoromethoxy | OC(S)OC(F)(F)F | [O]C(S)OC(F)(F)F + [H] | 4.528 |
| 4-chlorophenyl | OC(S)c1ccc(Cl)cc1 | [O]C(S)c1ccc(Cl)cc1 + [H] | 4.486 |
| dihydroxyboryl | OB(O)C(O)S | [O]C(S)B(O)O + [H] | 4.434 |
| formyl | O=CC(O)S | [O]C(S)C=O + [H] | 4.637 |

| substituent | molecule | product | bond dissociation enthalpy (eV) |
| --- | --- | --- | --- |
| H | O=CCc1ccccc1 | O=C[CH]c1ccccc1 + [H] | 3.580 |
| dimethylamino | CN(C)C(=O)Cc1ccccc1 | CN(C)C(=O)[CH]c1ccccc1 + [H] | 3.763 |
| fluoromethyl | O=C(CF)Cc1ccccc1 | O=C([CH]c1ccccc1)CF + [H] | 3.599 |
| allyl | C=CCC(=O)Cc1ccccc1 | C=CCC(=O)[CH]c1ccccc1 + [H] | 3.635 |
| acetyl | CC(=O)C(=O)Cc1ccccc1 | CC(=O)C(=O)[CH]c1ccccc1 + [H] | 3.565 |
| bromo | O=C(Br)Cc1ccccc1 | O=C(Br)[CH]c1ccccc1 + [H] | 3.615 |
| silyl | O=C([SiH3])Cc1ccccc1 | O=C([SiH3])[CH]c1ccccc1 + [H] | 3.613 |
| phenoxy | O=C(Cc1ccccc1)Oc1ccccc1 | O=C([CH]c1ccccc1)Oc1ccccc1 + [H] | 3.823 |

| substituent | molecule | product | bond dissociation enthalpy (eV) |
| --- | --- | --- | --- |
| methylthio | CSc1cc(N(C)C)on1 | CSc1[c]c(N(C)C)on1 + [H] | 5.279 |
| cyano | CN(C)c1cc(C#N)no1 | CN(C)c1[c]c(C#N)no1 + [H] | 5.326 |
| cyclopropyl | CN(C)c1cc(C2CC2)no1 | CN(C)c1[c]c(C2CC2)no1 + [H] | 5.235 |
| methoxy | COc1cc(N(C)C)on1 | COc1[c]c(N(C)C)on1 + [H] | 5.302 |
| carboxymethyl | CN(C)c1cc(CC(=O)O)no1 | CN(C)c1[c]c(CC(=O)O)no1 + [H] | 5.273 |
| acetamido | CC(=O)Nc1cc(N(C)C)on1 | CC(=O)Nc1[c]c(N(C)C)on1 + [H] | 5.296 |
| mercapto | CN(C)c1cc(S)no1 | CN(C)c1[c]c(S)no1 + [H] | 5.282 |
| 4-cyanophenyl | CN(C)c1cc(-c2ccc(C#N)cc2)no1 | CN(C)c1[c]c(-c2ccc(C#N)cc2)no1 + [H] | 5.243 |